Bond dissociation enthalpy by substituent (computed, gas phase, 298.15 K, ±0.03 eV)

substituent: molecule, product, bond dissociation enthalpy (eV)
acetamido: CC(=O)NCC(=O)Nc1cccc(N)c1, CC(=O)NCC(=O)Nc1cc[c]c(N)c1 + [H], 4.937
ethynyl: C#CCC(=O)Nc1cccc(N)c1, C#CCC(=O)Nc1cc[c]c(N)c1 + [H], 4.942
methoxy: COCC(=O)Nc1cccc(N)c1, COCC(=O)Nc1cc[c]c(N)c1 + [H], 4.940
tert-butyl: CC(C)(C)CC(=O)Nc1cccc(N)c1, CC(C)(C)CC(=O)Nc1cc[c]c(N)c1 + [H], 4.943
chloro: Nc1cccc(NC(=O)CCl)c1, Nc1[c]ccc(NC(=O)CCl)c1 + [H], 4.943